# Octopus cut from silicon carbide, C11H26Si10, heated, 1.5 ps at each temperature, calculated

temperature (K): 300, 700, 1100, 1600, 2200
bonds left from before heating: 100%, 100%, 100%, 100%, 100%
pieces: 1, 1, 1, 1, 1
outcome: holds its shape, holds its shape, holds its shape, holds its shape, holds its shape

Relaxed (Å):
C -3.18 -1.09 -1.03
Si -2.10 -2.29 -0.09
Si -2.16 -0.02 -2.17
C -1.04 -3.35 -1.23
C -1.08 -1.05 -3.29
C -0.67 -1.53 0.90
C -1.03 1.01 -1.10
Si -0.11 -4.22 0.13
Si 0.03 -2.20 -2.29
Si -0.04 0.04 -4.40
Si 0.09 -0.09 -0.07
Si 0.02 2.17 -2.16
C 0.47 -2.66 1.04
C 1.17 -1.11 -1.25
C 1.05 1.10 -3.30
C 1.14 1.02 1.01
C 1.12 3.21 -1.07
Si 2.01 -2.14 0.05
Si 2.22 0.02 -2.30
Si 2.24 2.14 -0.03
C 3.28 1.10 -1.19
H -3.92 -1.67 -1.59
H -3.73 -0.45 -0.34
H -2.95 -3.14 0.78
H -3.04 0.85 -2.99
H -1.61 -4.01 -1.88
H -1.72 -1.68 -3.93
H -1.00 -1.20 1.89
H -1.64 1.63 -0.43
H 1.02 -5.07 -0.31
H -1.02 -5.06 0.94
H 0.85 -3.02 -3.21
H 0.79 -0.79 -5.30
H -0.91 0.90 -5.24
H -0.88 3.03 -2.96
H 0.70 -2.85 2.09
H 1.65 1.76 -3.94
H 0.47 1.65 1.60
H 1.74 0.43 1.70
H 0.51 3.85 -0.43
H 1.73 3.87 -1.70
H 2.99 -1.36 0.85
H 2.73 -3.31 -0.49
H 3.08 -0.77 -3.22
H 3.11 2.96 0.85
H 3.97 0.47 -0.62
H 3.88 1.76 -1.81